## Enthalpies of isomers, computed (gas phase, 298.15 K)

### C5H11NO2S (±0.8 kJ/mol)

isomer: ΔH relative to the lowest isomer listed (kJ/mol)
CN(C)[C@@H]1O[C@H]1[S@](C)=O: 0
CN(C)[C@@H]1O[C@H]1[S@@](C)=O: 3
CN(C)[C@@H]1O[C@@H]1[S@@](C)=O: 5
CN(C)[C@@H]1O[C@@H]1[S@](C)=O: 15

### C8H16ClNO (±0.9 kJ/mol)

CN[C@@H]1CC[C@@H](Cl)[C@H]1COC: 0
CN[C@@H]1CC[C@H](Cl)[C@H]1COC: 0
CN[C@@H]1CC[C@@H](Cl)[C@@H]1COC: 4
CN[C@@H]1CC[C@H](Cl)[C@@H]1COC: 5

### C7H9NS (±0.8 kJ/mol)

NC/C=C/c1cccs1: 0
NC/C=C\c1cccs1: 10

### C10H13O4P (±3 kJ/mol)

O=P(O)(O)Oc1cccc(C2CCC2)c1: 0
C=Cc1ccc(OP(=O)(OC)OC)cc1: 76
CP(C)CC(=O)OC(=O)Cc1ccco1: 317

### C4H10O (±1 kJ/mol)

CC(C)CO: 0
CCCCO: 8

### C9H10FNO (±0.9 kJ/mol)

Cc1ccc(C/C(F)=N/O)cc1: 0
Cc1ccc(C/C(F)=N\O)cc1: 4

### C12H13N7O4 (±1.4 kJ/mol)

CN/C=C(\Cn1cnc(C(=O)O)n1)c1ncnc(C(=O)OC)n1: 0
CN/C=C(/Cn1cnc(C(=O)O)n1)c1ncnc(C(=O)OC)n1: 2

### C13H16O2 (±1 kJ/mol)

C=C[C@@H](CO)O/C=C\Cc1ccccc1: 0
C=C[C@@H](CO)O/C=C/Cc1ccccc1: 4